## Isomers, computed (gas phase, 298.15 K)

### C7H14O4S (±0.2 kcal/mol)

isomer: ΔH relative to the lowest isomer listed (kcal/mol)
CC(=O)CC[C@@H](O)[C@H](O)[S@](C)=O: 0.0
CC(=O)CC[C@@H](O)[C@@H](O)[S@@](C)=O: 0.4
CC(=O)CC[C@@H](O)[C@H](O)[S@@](C)=O: 1.9
CC(=O)CC[C@@H](O)[C@@H](O)[S@](C)=O: 1.3

### C12H15ClN4OS (±0.3 kcal/mol)

NC(=O)[C@@]1(Nc2cncc(Cl)n2)CC[C@H]2CS[C@@H]2C1: 6.0
NC(=O)[C@@]1(Nc2cncc(Cl)n2)CC[C@@H]2CS[C@H]2C1: 6.0
NC(=O)[C@@]1(Nc2cncc(Cl)n2)CC[C@H]2CS[C@H]2C1: 0.0
NC(=O)[C@@]1(Nc2cncc(Cl)n2)CC[C@@H]2CS[C@@H]2C1: 0.1

### C7H9N3O4 (±0.2 kcal/mol)

COC(=O)[C@@H](O)[C@@H](O)c1cncnn1: 0.0
COC(=O)[C@@H](O)[C@H](O)c1cncnn1: 0.4

### C10H11NOS (±0.6 kcal/mol)

C#C[C@@H]1c2ncsc2[C@H](CO)[C@H]1C: 67.9
C=Cc1cc(C(C)=O)cc(SC)n1: 30.8
O=C[C@@H]1CCSc2ncccc2C1: 28.2
C=C(NC(C)=O)c1ccc(S)cc1: 19.8
C#Cc1nccc(SC)c1OCC: 73.9
NC(=O)[C@@H]1CCSc2ccccc21: 0.0

### C8H7ClFNO (±0.2 kcal/mol)

O/N=C(/CF)c1ccc(Cl)cc1: 0.5
O/N=C(\CF)c1ccc(Cl)cc1: 0.0

### C5H6FNO3 (±0.2 kcal/mol)

NC(=O)[C@@H]1C(=O)OC[C@H]1F: 0.0
NC(=O)[C@@H]1C(=O)OC[C@@H]1F: 1.1

### C16H31N4O2PS (±0.3 kcal/mol)

CO[C@@H]1CC[C@@H](/C=N/O)[C@H]1/N=N/[C@@H]1C[C@H](P(C)C)SCCCN1C: 0.0
CO[C@@H]1CC[C@@H](/C=N\O)[C@H]1/N=N\[C@@H]1C[C@H](P(C)C)SCCCN1C: 10.4
CO[C@@H]1CC[C@@H](/C=N/O)[C@@H]1/N=N/[C@H]1C[C@@H](P(C)C)SCCCN1C: 2.7

### C9H10FN (±0.5 kcal/mol)

C=Cc1cccc(NCF)c1: 1.6
C=CCNc1cccc(F)c1: 8.2
N/C=C\c1cccc(CF)c1: 0.0